## Bond strengths (computed, isolated molecules, 298.15 K, some bonds left out, from a machine-learned potential, ±2 kJ/mol)

### CSCC=CC(C)C

{"bond": "C-S", "radicals_formed": "C[S] + [CH2]C=CC(C)C", "bond_dissociation_enthalpy_kj_per_mol": 250.1}
{"bond": "C-C", "radicals_formed": "C[CH]C=CCSC + [CH3]", "bond_dissociation_enthalpy_kj_per_mol": 311.0}
{"bond": "C-S", "radicals_formed": "[CH3] + CC(C)C=CC[S]", "bond_dissociation_enthalpy_kj_per_mol": 313.0}
{"bond": "C-H", "radicals_formed": "CSCC=C[C](C)C + [H]", "bond_dissociation_enthalpy_kj_per_mol": 346.7}
{"bond": "C-H", "radicals_formed": "CS[CH]C=CC(C)C + [H]", "bond_dissociation_enthalpy_kj_per_mol": 347.7}
{"bond": "C-H", "radicals_formed": "[CH2]SCC=CC(C)C + [H]", "bond_dissociation_enthalpy_kj_per_mol": 392.7}
{"bond": "C-C", "radicals_formed": "[CH2]SC + [CH]=CC(C)C", "bond_dissociation_enthalpy_kj_per_mol": 395.2}
{"bond": "C-C", "radicals_formed": "[CH]=CCSC + C[CH]C", "bond_dissociation_enthalpy_kj_per_mol": 417.8}
{"bond": "C-H", "radicals_formed": "[CH2]C(C)C=CCSC + [H]", "bond_dissociation_enthalpy_kj_per_mol": 427.0}
{"bond": "C-H", "radicals_formed": "CSC[C]=CC(C)C + [H]", "bond_dissociation_enthalpy_kj_per_mol": 454.1}
{"bond": "C-H", "radicals_formed": "CSCC=[C]C(C)C + [H]", "bond_dissociation_enthalpy_kj_per_mol": 454.7}

### C#CCCCC(Br)c1cccs1

{"bond": "C-Br", "radicals_formed": "C#CCCC[CH]c1cccs1 + [Br]", "bond_dissociation_enthalpy_kj_per_mol": 233.2}
{"bond": "C-C", "radicals_formed": "C#CCC[CH2] + Br[CH]c1cccs1", "bond_dissociation_enthalpy_kj_per_mol": 320.5}
{"bond": "C-C", "radicals_formed": "C#C[CH2] + [CH2]CC(Br)c1cccs1", "bond_dissociation_enthalpy_kj_per_mol": 330.7}
{"bond": "C-H", "radicals_formed": "C#CCCC[C](Br)c1cccs1 + [H]", "bond_dissociation_enthalpy_kj_per_mol": 351.6}
{"bond": "C-H", "radicals_formed": "C#C[CH]CCC(Br)c1cccs1 + [H]", "bond_dissociation_enthalpy_kj_per_mol": 370.2}
{"bond": "C-C", "radicals_formed": "C#CC[CH2] + [CH2]C(Br)c1cccs1", "bond_dissociation_enthalpy_kj_per_mol": 373.0}
{"bond": "C-H", "radicals_formed": "C#CC[CH]CC(Br)c1cccs1 + [H]", "bond_dissociation_enthalpy_kj_per_mol": 416.9}
{"bond": "C-C", "radicals_formed": "C#CCCC[CH]Br + [c]1cccs1", "bond_dissociation_enthalpy_kj_per_mol": 444.5}
{"bond": "C-H", "radicals_formed": "C#CCCCC(Br)c1[c]ccs1 + [H]", "bond_dissociation_enthalpy_kj_per_mol": 484.0}
{"bond": "C-H", "radicals_formed": "C#CCCCC(Br)c1c[c]cs1 + [H]", "bond_dissociation_enthalpy_kj_per_mol": 484.0}
{"bond": "C-H", "radicals_formed": "C#CCCCC(Br)c1cc[c]s1 + [H]", "bond_dissociation_enthalpy_kj_per_mol": 491.4}
{"bond": "C-C", "radicals_formed": "[C]#C + [CH2]CCC(Br)c1cccs1", "bond_dissociation_enthalpy_kj_per_mol": 523.6}
{"bond": "C-H", "radicals_formed": "[C]#CCCCC(Br)c1cccs1 + [H]", "bond_dissociation_enthalpy_kj_per_mol": 557.9}

### FC(F)(F)C1CCCCC1S

{"bond": "C-S", "radicals_formed": "FC(F)(F)C1[CH]CCCC1 + [SH]", "bond_dissociation_enthalpy_kj_per_mol": 302.4}
{"bond": "S-H", "radicals_formed": "FC(F)(F)C1CCCCC1[S] + [H]", "bond_dissociation_enthalpy_kj_per_mol": 365.7}
{"bond": "C-H", "radicals_formed": "FC(F)(F)C1CCCC[C]1S + [H]", "bond_dissociation_enthalpy_kj_per_mol": 388.1}
{"bond": "C-H", "radicals_formed": "FC(F)(F)[C]1CCCCC1S + [H]", "bond_dissociation_enthalpy_kj_per_mol": 403.8}
{"bond": "C-C", "radicals_formed": "F[C](F)F + SC1[CH]CCCC1", "bond_dissociation_enthalpy_kj_per_mol": 406.8}
{"bond": "C-H", "radicals_formed": "FC(F)(F)C1CCC[CH]C1S + [H]", "bond_dissociation_enthalpy_kj_per_mol": 413.0}
{"bond": "C-H", "radicals_formed": "FC(F)(F)C1CC[CH]CC1S + [H]", "bond_dissociation_enthalpy_kj_per_mol": 414.6}
{"bond": "C-H", "radicals_formed": "FC(F)(F)C1C[CH]CCC1S + [H]", "bond_dissociation_enthalpy_kj_per_mol": 414.9}
{"bond": "C-H", "radicals_formed": "FC(F)(F)C1[CH]CCCC1S + [H]", "bond_dissociation_enthalpy_kj_per_mol": 417.7}
{"bond": "C-F", "radicals_formed": "[F] + F[C](F)C1CCCCC1S", "bond_dissociation_enthalpy_kj_per_mol": 526.3}

### C#CC1CCC(CC)C1=O

{"bond": "C-C", "radicals_formed": "C#CC1CC[CH]C1=O + [CH2]C", "bond_dissociation_enthalpy_kj_per_mol": 338.3}
{"bond": "C-H", "radicals_formed": "C#C[C]1CCC(CC)C1=O + [H]", "bond_dissociation_enthalpy_kj_per_mol": 339.6}
{"bond": "C-H", "radicals_formed": "C#CC1CC[C](CC)C1=O + [H]", "bond_dissociation_enthalpy_kj_per_mol": 365.7}
{"bond": "C-C", "radicals_formed": "C#CC1CCC([CH2])C1=O + [CH3]", "bond_dissociation_enthalpy_kj_per_mol": 375.9}
{"bond": "C-H", "radicals_formed": "C#CC1CCC([CH]C)C1=O + [H]", "bond_dissociation_enthalpy_kj_per_mol": 411.7}
{"bond": "C-H", "radicals_formed": "C#CC1C[CH]C(CC)C1=O + [H]", "bond_dissociation_enthalpy_kj_per_mol": 415.6}
{"bond": "C-H", "radicals_formed": "C#CC1[CH]CC(CC)C1=O + [H]", "bond_dissociation_enthalpy_kj_per_mol": 418.6}
{"bond": "C-H", "radicals_formed": "C#CC1CCC(C[CH2])C1=O + [H]", "bond_dissociation_enthalpy_kj_per_mol": 425.4}
{"bond": "C-C", "radicals_formed": "[C]#C + CCC1CC[CH]C1=O", "bond_dissociation_enthalpy_kj_per_mol": 479.6}
{"bond": "C-H", "radicals_formed": "[C]#CC1CCC(CC)C1=O + [H]", "bond_dissociation_enthalpy_kj_per_mol": 558.1}

### O=Cc1c[nH]c2cc(O)ccc12

{"bond": "O-H", "radicals_formed": "[O]c1ccc2c(C=O)c[nH]c2c1 + [H]", "bond_dissociation_enthalpy_kj_per_mol": 352.5}
{"bond": "C-H", "radicals_formed": "O=[C]c1c[nH]c2cc(O)ccc12 + [H]", "bond_dissociation_enthalpy_kj_per_mol": 374.6}
{"bond": "N-H", "radicals_formed": "O=CC1=C[N]c2cc(O)ccc21 + [H]", "bond_dissociation_enthalpy_kj_per_mol": 382.4}
{"bond": "C-C", "radicals_formed": "[CH]=O + Oc1ccc2[c]c[nH]c2c1", "bond_dissociation_enthalpy_kj_per_mol": 454.0}
{"bond": "C-O", "radicals_formed": "O=Cc1c[nH]c2c[c]ccc12 + [OH]", "bond_dissociation_enthalpy_kj_per_mol": 463.2}
{"bond": "C-H", "radicals_formed": "O=Cc1c[nH]c2cc(O)c[c]c12 + [H]", "bond_dissociation_enthalpy_kj_per_mol": 478.3}
{"bond": "C-H", "radicals_formed": "O=Cc1c[nH]c2[c]c(O)ccc12 + [H]", "bond_dissociation_enthalpy_kj_per_mol": 479.3}
{"bond": "C-H", "radicals_formed": "O=Cc1c[nH]c2cc(O)[c]cc12 + [H]", "bond_dissociation_enthalpy_kj_per_mol": 480.6}
{"bond": "C-H", "radicals_formed": "O=Cc1[c][nH]c2cc(O)ccc12 + [H]", "bond_dissociation_enthalpy_kj_per_mol": 500.7}

### C=CC(OC(=O)CC(C)=O)c1ccc(Cl)cc1

{"bond": "C-O", "radicals_formed": "C=C[CH]c1ccc(Cl)cc1 + CC(=O)CC([O])=O", "bond_dissociation_enthalpy_kj_per_mol": 290.7}
{"bond": "C-C", "radicals_formed": "[CH2]C(=O)OC(C=C)c1ccc(Cl)cc1 + C[C]=O", "bond_dissociation_enthalpy_kj_per_mol": 331.5}
{"bond": "C-H", "radicals_formed": "C=C[C](OC(=O)CC(C)=O)c1ccc(Cl)cc1 + [H]", "bond_dissociation_enthalpy_kj_per_mol": 333.7}
{"bond": "C-C", "radicals_formed": "C=CC(OC(=O)C[C]=O)c1ccc(Cl)cc1 + [CH3]", "bond_dissociation_enthalpy_kj_per_mol": 361.6}
{"bond": "C-C", "radicals_formed": "C=CC(O[C]=O)c1ccc(Cl)cc1 + [CH2]C(C)=O", "bond_dissociation_enthalpy_kj_per_mol": 364.5}
{"bond": "C-C", "radicals_formed": "[CH]=C + CC(=O)CC(=O)O[CH]c1ccc(Cl)cc1", "bond_dissociation_enthalpy_kj_per_mol": 371.2}
{"bond": "C-C", "radicals_formed": "C=C[CH]OC(=O)CC(C)=O + Clc1cc[c]cc1", "bond_dissociation_enthalpy_kj_per_mol": 372.0}
{"bond": "C-H", "radicals_formed": "C=CC(OC(=O)[CH]C(C)=O)c1ccc(Cl)cc1 + [H]", "bond_dissociation_enthalpy_kj_per_mol": 390.7}
{"bond": "C-H", "radicals_formed": "[CH2]C(=O)CC(=O)OC(C=C)c1ccc(Cl)cc1 + [H]", "bond_dissociation_enthalpy_kj_per_mol": 403.4}
{"bond": "C-Cl", "radicals_formed": "C=CC(OC(=O)CC(C)=O)c1cc[c]cc1 + [Cl]", "bond_dissociation_enthalpy_kj_per_mol": 405.7}
{"bond": "C-O", "radicals_formed": "C=CC([O])c1ccc(Cl)cc1 + CC(=O)C[C]=O", "bond_dissociation_enthalpy_kj_per_mol": 426.5}
{"bond": "C-H", "radicals_formed": "C=[C]C(OC(=O)CC(C)=O)c1ccc(Cl)cc1 + [H]", "bond_dissociation_enthalpy_kj_per_mol": 460.3}
{"bond": "C-H", "radicals_formed": "[CH]=CC(OC(=O)CC(C)=O)c1ccc(Cl)cc1 + [H]", "bond_dissociation_enthalpy_kj_per_mol": 469.2}
{"bond": "C-H", "radicals_formed": "C=CC(OC(=O)CC(C)=O)c1[c]cc(Cl)cc1 + [H]", "bond_dissociation_enthalpy_kj_per_mol": 476.7}
{"bond": "C-H", "radicals_formed": "C=CC(OC(=O)CC(C)=O)c1c[c]c(Cl)cc1 + [H]", "bond_dissociation_enthalpy_kj_per_mol": 479.7}

### OCC1CN(Br)CCO1

{"bond": "Br-N", "radicals_formed": "OCC1C[N]CCO1 + [Br]", "bond_dissociation_enthalpy_kj_per_mol": 200.2}
{"bond": "C-C", "radicals_formed": "[CH2]O + BrN1C[CH]OCC1", "bond_dissociation_enthalpy_kj_per_mol": 364.4}
{"bond": "C-H", "radicals_formed": "O[CH]C1CN(Br)CCO1 + [H]", "bond_dissociation_enthalpy_kj_per_mol": 399.1}
{"bond": "C-O", "radicals_formed": "[OH] + [CH2]C1CN(Br)CCO1", "bond_dissociation_enthalpy_kj_per_mol": 401.2}
{"bond": "C-H", "radicals_formed": "OCC1CN(Br)C[CH]O1 + [H]", "bond_dissociation_enthalpy_kj_per_mol": 408.2}
{"bond": "C-H", "radicals_formed": "OC[C]1CN(Br)CCO1 + [H]", "bond_dissociation_enthalpy_kj_per_mol": 408.6}
{"bond": "O-H", "radicals_formed": "[O]CC1CN(Br)CCO1 + [H]", "bond_dissociation_enthalpy_kj_per_mol": 449.1}

### CCC(=C=O)C(F)(F)F

{"bond": "C-C", "radicals_formed": "[CH3] + [CH2]C(=C=O)C(F)(F)F", "bond_dissociation_enthalpy_kj_per_mol": 339.9}
{"bond": "C-H", "radicals_formed": "C[CH]C(=C=O)C(F)(F)F + [H]", "bond_dissociation_enthalpy_kj_per_mol": 379.5}
{"bond": "C-C", "radicals_formed": "[CH2]C + O=C=[C]C(F)(F)F", "bond_dissociation_enthalpy_kj_per_mol": 408.7}
{"bond": "C-C", "radicals_formed": "CC[C]=C=O + F[C](F)F", "bond_dissociation_enthalpy_kj_per_mol": 410.3}
{"bond": "C-H", "radicals_formed": "[CH2]CC(=C=O)C(F)(F)F + [H]", "bond_dissociation_enthalpy_kj_per_mol": 427.6}
{"bond": "C-F", "radicals_formed": "CCC(=C=O)[C](F)F + [F]", "bond_dissociation_enthalpy_kj_per_mol": 511.2}